# Enthalpies of homolysis (computed, isolated molecules, 298.15 K, some bonds left out, from a machine-learned potential, ±1.8 kJ/mol)

## CCC(Br)N(C)C

bond,radicals formed,enthalpy of homolysis (kJ/mol)
C-Br,CC[CH]N(C)C + [Br],298
C-N,CCC(Br)[N]C + [CH3],348
C-N,CC[CH]Br + C[N]C,358
C-C,[CH2]C + CN(C)[CH]Br,370
C-H,[CH2]N(C)C(Br)CC + [H],393
C-H,CC[C](Br)N(C)C + [H],408
C-H,[CH2]CC(Br)N(C)C + [H],425

## CCC(Br)S(C)(=O)=O

bond,radicals formed,enthalpy of homolysis (kJ/mol)
C-S,CC[CH]Br + C[S](=O)=O,283
C-Br,CC[CH]S(C)(=O)=O + [Br],286
C-S,CCC(Br)[S](=O)=O + [CH3],306
C-C,[CH3] + [CH2]C(Br)S(C)(=O)=O,374
C-C,[CH2]C + CS(=O)(=O)[CH]Br,377
C-H,CC[C](Br)S(C)(=O)=O + [H],405
C-H,C[CH]C(Br)S(C)(=O)=O + [H],409
C-H,[CH2]CC(Br)S(C)(=O)=O + [H],427
C-H,[CH2]S(=O)(=O)C(Br)CC + [H],439

## CCC(Br)SC

bond,radicals formed,enthalpy of homolysis (kJ/mol)
C-Br,CC[CH]SC + [Br],270
C-S,CC[CH]Br + C[S],301
C-S,CCC([S])Br + [CH3],316
C-C,[CH2]C + CS[CH]Br,349
C-C,[CH3] + [CH2]C(Br)SC,369
C-H,CC[C](Br)SC + [H],386
C-H,[CH2]SC(Br)CC + [H],399
C-H,C[CH]C(Br)SC + [H],402
C-H,[CH2]CC(Br)SC + [H],426